Geometry, computed (gas phase, Å, at the energy minimum):

**CO[C@H]1C[C@H](CS(N)(=O)=O)[C@](S)(NS(=O)(=O)c2nncs2)[C@H]1O, C9H16N4O6S4**

39
C9H16N4O6S4
C 2.547 -0.797 -3.155
O 2.241 -0.346 -1.851
C 0.854 -0.167 -1.653
C 0.091 -1.493 -1.485
C -0.702 -1.360 -0.175
C -2.074 -0.714 -0.367
S -3.232 -1.860 -1.069
N -4.640 -1.024 -0.973
O -2.938 -2.027 -2.459
O -3.305 -2.983 -0.188
C 0.210 -0.457 0.690
S 1.596 -1.499 1.260
N -0.486 0.054 1.878
S -0.712 1.582 2.347
O -1.197 2.357 1.254
O -1.418 1.507 3.577
C 0.897 2.231 2.703
N 1.829 1.504 3.241
N 2.985 2.209 3.422
C 2.865 3.440 3.009
S 1.336 3.846 2.354
C 0.671 0.610 -0.330
O 1.800 1.346 0.046
H 3.627 -0.874 -3.221
H 2.105 -1.777 -3.350
H 2.183 -0.088 -3.903
H 0.458 0.426 -2.484
H -0.558 -1.727 -2.325
H 0.826 -2.292 -1.389
H -0.849 -2.324 0.314
H -2.056 0.153 -1.028
H -2.501 -0.412 0.588
H -5.067 -0.926 -1.882
H -5.264 -1.415 -0.282
H 2.200 -0.515 1.943
H -0.402 -0.555 2.683
H 3.673 4.150 3.073
H -0.146 1.319 -0.452
H 2.553 0.898 -0.361

Rotational constants (GHz): 0.310, 0.140, 0.114

**CO[C@H]1C[C@@H](CS(N)(=O)=O)[C@](S)(NS(=O)(=O)c2nncs2)[C@@H]1O, C9H16N4O6S4**

39
C9H16N4O6S4
C -1.232 -3.672 -1.169
O -0.101 -2.823 -1.276
C 0.339 -2.337 -0.021
C 1.716 -1.688 -0.209
C 1.606 -0.245 0.315
C 2.674 0.611 -0.351
S 2.953 2.237 0.289
N 3.160 1.995 1.897
O 1.748 3.001 0.106
O 4.189 2.706 -0.243
C 0.110 0.079 0.093
S -0.263 0.380 -1.692
N -0.290 1.262 0.847
S -1.783 1.630 1.356
O -1.711 2.978 1.803
O -2.271 0.588 2.197
C -2.828 1.625 -0.067
N -3.456 0.559 -0.468
N -4.113 0.770 -1.644
C -3.942 1.986 -2.082
S -2.976 2.992 -1.088
C -0.550 -1.235 0.580
O -0.404 -1.388 1.973
H -2.108 -3.135 -0.800
H -1.438 -4.049 -2.165
H -1.019 -4.508 -0.499
H 0.362 -3.158 0.700
H 2.507 -2.232 0.301
H 1.942 -1.687 -1.276
H 1.756 -0.244 1.395
H 2.455 0.767 -1.409
H 3.640 0.114 -0.265
H 4.065 2.322 2.202
H 2.397 2.362 2.448
H -0.331 -0.914 -2.043
H 0.228 2.105 0.594
H -4.394 2.340 -2.994
H -1.594 -1.295 0.268
H -1.045 -0.801 2.394

Rotational constants (GHz): 0.252, 0.181, 0.138

**CO[C@H]1C[C@](Cl)([C@H](C)C(=O)Oc2ccc(OC(F)(F)F)nn2)CO1, C13H14ClF3N2O5**

38
C13H14ClF3N2O5
C 0.760 -3.649 2.081
O 1.740 -2.634 2.229
C 1.322 -1.411 1.713
C 2.400 -0.369 2.019
C 2.870 0.102 0.636
Cl 4.649 0.297 0.559
C 2.232 1.424 0.160
C 2.555 2.621 1.047
C 0.728 1.263 0.086
O -0.027 1.301 1.017
O 0.321 1.091 -1.203
C -1.032 0.871 -1.380
C -1.596 -0.345 -0.971
C -2.925 -0.510 -1.239
C -3.556 0.558 -1.892
O -4.890 0.373 -2.148
C -5.599 1.324 -2.827
F -6.829 0.850 -2.932
F -5.126 1.532 -4.043
F -5.649 2.476 -2.182
N -2.976 1.671 -2.257
N -1.670 1.835 -1.988
C 2.459 -1.080 -0.241
O 1.196 -1.452 0.293
H -0.171 -3.357 2.574
H 0.563 -3.852 1.028
H 1.156 -4.540 2.556
H 0.330 -1.153 2.091
H 3.215 -0.856 2.549
H 2.011 0.443 2.625
H 2.596 1.603 -0.851
H 2.140 3.527 0.609
H 2.121 2.503 2.037
H 3.631 2.741 1.139
H -0.982 -1.088 -0.483
H -3.479 -1.398 -0.980
H 2.327 -0.819 -1.289
H 3.183 -1.891 -0.142

Rotational constants (GHz): 0.501, 0.090, 0.082

**CO[C@H]1C[C@@](Cl)([C@H](C)C(=O)Oc2ccc(OC(F)(F)F)nn2)CO1, C13H14ClF3N2O5**

38
C13H14ClF3N2O5
C -4.541 -0.019 -4.301
O -3.148 0.141 -4.088
C -2.610 -0.883 -3.302
C -1.101 -0.640 -3.213
C -0.827 -0.463 -1.719
Cl -0.404 -2.071 -0.998
C 0.301 0.526 -1.409
C 1.595 0.217 -2.148
C 0.453 0.621 0.095
O -0.412 0.984 0.843
O 1.685 0.232 0.515
C 1.872 0.190 1.882
C 1.137 -0.714 2.662
C 1.433 -0.737 3.995
C 2.440 0.144 4.415
O 2.721 0.102 5.755
C 3.654 0.946 6.289
F 3.335 2.218 6.127
F 3.679 0.682 7.585
F 4.863 0.739 5.798
N 3.101 0.962 3.639
N 2.803 0.989 2.329
C -2.211 -0.069 -1.209
O -3.102 -0.855 -1.980
H -5.086 0.013 -3.358
H -4.858 0.800 -4.938
H -4.745 -0.969 -4.802
H -2.893 -1.854 -3.713
H -0.880 0.288 -3.741
H -0.515 -1.443 -3.650
H -0.075 1.506 -1.719
H 1.434 0.280 -3.222
H 2.370 0.929 -1.876
H 1.951 -0.781 -1.906
H 0.383 -1.344 2.214
H 0.940 -1.385 4.702
H -2.366 1.000 -1.394
H -2.375 -0.282 -0.159

Rotational constants (GHz): 0.795, 0.070, 0.069

**CO[C@H]1C[C@](Cl)(/C=N/O)[C@H]([C@H](O)SCNO)Cc2[nH]cnc21, C12H19ClN4O4S**

41
C12H19ClN4O4S
C 1.974 3.454 -1.287
O 1.214 2.813 -0.279
C 1.996 1.957 0.536
C 1.143 1.531 1.728
C -0.272 0.970 1.463
Cl -1.421 2.372 1.300
C -0.694 0.346 2.764
N -1.160 -0.832 2.861
O -1.444 -1.148 4.192
C -0.389 0.128 0.177
C -1.792 -0.453 -0.095
O -1.969 -1.770 0.394
S -2.005 -0.491 -1.891
C -3.621 -1.327 -1.943
N -3.612 -2.767 -1.844
O -2.887 -3.282 -2.973
C 0.668 -0.981 0.073
C 1.988 -0.448 -0.360
N 2.911 -1.180 -1.066
C 3.988 -0.377 -1.291
N 3.819 0.814 -0.775
C 2.566 0.781 -0.193
H 1.297 4.129 -1.803
H 2.390 2.735 -1.994
H 2.797 4.024 -0.847
H 2.850 2.523 0.929
H 1.706 0.761 2.262
H 1.027 2.376 2.406
H -0.571 0.954 3.657
H -1.793 -2.041 4.139
H -0.190 0.851 -0.616
H -2.557 0.205 0.323
H -1.797 -1.716 1.348
H -4.083 -1.041 -2.884
H -4.222 -0.945 -1.118
H -3.030 -3.007 -1.049
H -3.536 -3.855 -3.385
H 0.751 -1.520 1.020
H 0.309 -1.706 -0.660
H 2.793 -2.124 -1.387
H 4.855 -0.714 -1.831

Rotational constants (GHz): 0.282, 0.185, 0.152

**CO[C@H]1CC(Cl)(Cl)C[C@@H](S(C)(=O)=O)N1, C7H13Cl2NO3S**

27
C7H13Cl2NO3S
C -0.595 -3.241 0.116
O 0.313 -2.508 -0.691
C 0.679 -1.286 -0.130
C 1.871 -0.777 -0.930
C 2.267 0.624 -0.497
Cl 2.970 0.557 1.154
Cl 3.518 1.250 -1.599
C 1.085 1.581 -0.493
C -0.068 0.957 0.295
S -1.492 2.035 0.148
C -2.661 1.336 1.266
O -1.110 3.331 0.625
O -1.994 1.877 -1.188
N -0.453 -0.362 -0.169
H -0.155 -3.448 1.095
H -0.782 -4.177 -0.400
H -1.530 -2.699 0.249
H 0.957 -1.410 0.923
H 1.584 -0.741 -1.983
H 2.719 -1.451 -0.827
H 0.769 1.729 -1.529
H 1.379 2.542 -0.078
H 0.180 0.914 1.358
H -2.829 0.299 0.993
H -2.282 1.430 2.280
H -3.568 1.924 1.144
H -0.772 -0.285 -1.133

Rotational constants (GHz): 0.568, 0.381, 0.279